**Geometry, calculated (isolated molecules, Å, at the energy minimum)**

35
C8H16N5O3PS2
P 1.456 -0.034 1.391
C -0.558 -1.730 -3.089
H 3.696 0.934 1.295
N 1.100 1.501 2.079
H -0.117 -3.706 -1.415
H 1.344 2.905 0.851
S 0.163 1.339 -1.152
H 3.686 -0.819 0.978
H -2.705 -0.971 -1.735
H 0.275 -2.373 -3.366
C -0.942 -3.056 -1.131
C -1.744 -0.827 -1.241
O 0.136 2.588 -0.419
C 3.268 -0.021 1.591
N -0.690 -1.713 -1.636
H 3.508 -0.224 2.633
C -1.413 0.604 -0.915
N -0.961 0.879 3.059
H -1.466 -2.116 -3.574
N -2.012 1.463 3.682
H 1.408 -0.614 -0.972
H -2.140 1.365 -1.171
O 0.422 1.401 -2.559
N -1.971 2.730 3.811
H -1.871 -3.482 -1.535
C 1.440 0.336 -0.437
H 2.330 0.897 -0.735
C -1.764 -0.365 0.181
H -1.013 -3.035 -0.045
C -0.076 1.785 2.707
H -2.707 -0.204 0.681
S -0.551 3.364 3.143
H -0.972 -0.725 0.820
H -0.362 -0.724 -3.451
O 1.805 2.648 1.677
SMILES: CN(C)[C@H]1C[C@H]1S(=O)(=O)C[P@@](C)N(O)c1nnns1

26
C10H12N2O2
C 1.865 -0.837 1.689
C -1.995 0.652 0.532
C 0.932 -1.689 1.094
H 1.191 -2.726 0.924
C -0.323 -1.221 0.731
C -0.680 0.107 0.954
H -1.041 -1.884 0.269
C -0.489 0.980 -2.209
C 0.504 0.253 -3.061
N -2.968 -0.295 -0.057
H -0.002 1.993 1.720
H -0.003 -0.290 -3.854
H 3.825 -0.620 2.164
H -2.386 1.453 1.148
H -2.964 1.532 -1.275
H 2.217 1.166 2.381
O -0.419 2.130 -1.863
C -2.376 0.707 -0.897
H 3.426 -2.130 1.603
H 1.022 -0.474 -2.437
O -1.500 0.156 -1.846
H 1.215 0.960 -3.472
H -3.918 -0.047 0.186
C 1.508 0.493 1.916
N 3.107 -1.322 2.111
C 0.252 0.954 1.550
SMILES: CC(=O)O[C@H]1N[C@H]1c1ccc(N)cc1

14
C5H7FO
C 1.943 -1.370 0.381
H -0.069 -1.803 -0.385
C -1.408 0.542 0.021
C -1.568 1.865 -0.685
O -0.665 2.629 -0.913
C 0.534 -1.019 0.060
H -1.987 0.624 0.949
C 0.013 0.182 0.302
H -2.603 2.114 -0.981
H 2.001 -2.185 1.102
F 2.595 -1.807 -0.768
H 2.485 -0.507 0.766
H -1.907 -0.227 -0.572
H 0.636 0.962 0.723
SMILES: O=CC/C=C/CF